## Bonds broken and formed (calculated, gas phase, 298.15 K, bond dissociation enthalpies in kJ/mol, ±2 kJ/mol)

COC(=O)CC(N)CC(=O)OC + water, O -> methyl hydroperoxide, COO + COC(=O)CC(N)CC=O
Broken: O-C in COC(=O)CC(N)CC(=O)OC 420.6, O-H in water, O 496.4
Formed: O-O in methyl hydroperoxide, COO 184.3, C-H in COC(=O)CC(N)CC=O 373.7
ΔH = 917.0 - 558.0 = 359.0 kJ/mol